## Isomers (computed, gas phase, 298.15 K, from a machine-learned potential, ±0.3 kcal/mol)

### C16H22N6O

isomer	enthalpy above the lowest of these (kcal/mol)
Nc1cncc([C@H](O/C=N\c2cn[nH]c2)C2(N)CCCCC2)c1	0.0
Nc1cncc([C@H](O/C=N/c2cn[nH]c2)C2(N)CCCCC2)c1	0.0

### C9H14O4

isomer	enthalpy above the lowest of these (kcal/mol)
C=C(CO/C=C/COC)CC(=O)O	4.3
C=C(CO/C=C\COC)CC(=O)O	0.0

### C13H9ClF3N3O

isomer	enthalpy above the lowest of these (kcal/mol)
O[C@H](Cl)c1cc(C(F)(F)F)ccc1/N=C\c1cccnn1	3.4
O[C@H](Cl)c1cc(C(F)(F)F)ccc1/N=C/c1cccnn1	0.0

### C13H14O3

isomer	enthalpy above the lowest of these (kcal/mol)
O=C(O)[C@H]1CCC(=O)[C@@H](c2ccccc2)C1	0.2
O=C(O)[C@H]1CCC(=O)[C@H](c2ccccc2)C1	0.0